# Reaction enthalpies from bond strengths (calculated, isolated molecules, 298.15 K, bond dissociation enthalpies in kJ/mol, ±2 kJ/mol)

N#Cc1csc(O)n1 + CCl -> C + N#Cc1nc(O)sc1Cl; broken H-C in N#Cc1csc(O)n1 502.7, C-Cl in CCl 349.7; formed H-C in C 438.0, C-Cl in N#Cc1nc(O)sc1Cl 411.0; ΔH 852.4 - 849.0 = 3.4 kJ/mol

CC(C)c1cccc(CCS)c1 + ClCl -> CC(C)(Cl)c1cccc(CCS)c1 + Cl; broken C-H in CC(C)c1cccc(CCS)c1 363.9, Cl-Cl in ClCl 242.0; formed C-Cl in CC(C)(Cl)c1cccc(CCS)c1 304.9, H-Cl in Cl 431.1; ΔH 605.9 - 736.0 = -130.1 kJ/mol